Enthalpies of isomers (calculated, gas phase, 298.15 K):

C7H11N3O3S (±3 kJ/mol)

isomer                            ΔH relative to the lowest isomer listed (kJ/mol)
C[C@@H](/C=C/c1nnon1)CS(C)(=O)=O  150
CCc1c(S(N)(=O)=O)ccnc1NO          0

C10H17FN3O2P (±1.1 kJ/mol)

isomer                                      ΔH relative to the lowest isomer listed (kJ/mol)
CNc1[nH]c([P@@](C)[C@H](C(=O)O)C(C)C)nc1F   2
CNc1[nH]c([P@@](C)[C@@H](C(=O)O)C(C)C)nc1F  0

C13H17N3OS (±1.2 kJ/mol)

isomer                                        ΔH relative to the lowest isomer listed (kJ/mol)
OC[C@@]12C[C@H]1NC[C@@](S)(/C=C/c1ccnnc1)C2   144
OC[C@@]12C[C@@H]1NC[C@@](S)(/C=C\c1ccnnc1)C2  21
OC[C@@]12C[C@@H]1NC[C@](S)(/C=C\c1ccnnc1)C2   18
OC[C@@]12C[C@@H]1NC[C@@](S)(/C=C/c1ccnnc1)C2  0

C21H22N2 (±1.4 kJ/mol)

isomer                                     ΔH relative to the lowest isomer listed (kJ/mol)
Cc1ccc2ccc([C@@H](C)CN)cc2c1/C=N\c1ccccc1  1
Cc1ccc2ccc([C@@H](C)CN)cc2c1/C=N/c1ccccc1  0

C6H5FN2O (±1.9 kJ/mol)

isomer             ΔH relative to the lowest isomer listed (kJ/mol)
NC(=O)c1cncc(F)c1  49
NC(=O)c1ccncc1F    49
NC(=O)c1cnccc1F    42
NC(=O)c1ccc(F)cn1  27
NC(=O)c1ccc(F)nc1  20
NC(=O)c1cccc(F)n1  0

C9H13NO (±0.9 kJ/mol)

isomer                  ΔH relative to the lowest isomer listed (kJ/mol)
C=C/C=C(/N)C(=O)C1CCC1  21
C=C/C=C(\N)C(=O)C1CCC1  0

C4H9FO2S (±0.8 kJ/mol)

isomer                  ΔH relative to the lowest isomer listed (kJ/mol)
C[S@@](=O)[C@@H](F)CCO  2
C[S@@](=O)[C@H](F)CCO   0

C18H27OPS (±1.3 kJ/mol)

isomer                                                   ΔH relative to the lowest isomer listed (kJ/mol)
CC(=O)C[C@@](C)(C[C@@H](C)c1ccccc1)[C@@H]1S[C@@H]1P(C)C  20
CC(=O)C[C@@](C)(C[C@@H](C)c1ccccc1)[C@H]1S[C@H]1P(C)C    15
CC(=O)C[C@@](C)(C[C@@H](C)c1ccccc1)[C@@H]1S[C@H]1P(C)C   0
CC(=O)C[C@@](C)(C[C@@H](C)c1ccccc1)[C@H]1S[C@@H]1P(C)C   0